# Computed bond lengths and angles (gas phase, atoms numbered as in the SMILES, hydrogens last)

## CP(C)[C@@H]1COC(=O)[C@@H]1CO

| bond | length (Å) |
| --- | --- |
| C1-P2 | 1.837 |
| P2-C3 | 1.836 |
| P2-C4 | 1.864 |
| C4-C5 | 1.531 |
| C5-O6 | 1.439 |
| O6-C7 | 1.347 |
| C7=O8 | 1.202 |
| C7-C9 | 1.515 |
| C9-C10 | 1.523 |
| C10-O11 | 1.410 |
| C9-C4 | 1.535 |

| angle | value (degrees) |
| --- | --- |
| C1-P2-C3 | 99.7 |
| C1-P2-C4 | 102.0 |
| C3-P2-C4 | 99.1 |
| P2-C4-C5 | 116.5 |
| P2-C4-C9 | 113.9 |
| C5-C4-C9 | 100.5 |
| C4-C5-O6 | 105.9 |
| C5-O6-C7 | 109.9 |
| O6-C7-O8 | 122.4 |
| O6-C7-C9 | 110.0 |
| O8-C7-C9 | 127.6 |
| C7-C9-C10 | 111.4 |
| C7-C9-C4 | 102.4 |
| C10-C9-C4 | 119.4 |

## CP(C)[C@@H]1COC(=O)[C@H]1CO

| bond | length (Å) |
| --- | --- |
| C1-P2 | 1.835 |
| P2-C3 | 1.838 |
| P2-C4 | 1.848 |
| C4-C5 | 1.532 |
| C5-O6 | 1.438 |
| O6-C7 | 1.346 |
| C7=O8 | 1.202 |
| C7-C9 | 1.518 |
| C9-C10 | 1.526 |
| C10-O11 | 1.406 |
| C9-C4 | 1.528 |

| angle | value (degrees) |
| --- | --- |
| C1-P2-C3 | 98.9 |
| C1-P2-C4 | 100.7 |
| C3-P2-C4 | 98.3 |
| P2-C4-C5 | 110.8 |
| P2-C4-C9 | 115.0 |
| C5-C4-C9 | 102.0 |
| C4-C5-O6 | 106.4 |
| C5-O6-C7 | 110.2 |
| O6-C7-O8 | 122.3 |
| O6-C7-C9 | 110.6 |
| O8-C7-C9 | 127.0 |
| C7-C9-C10 | 109.7 |
| C7-C9-C4 | 103.1 |
| C10-C9-C4 | 116.0 |